**Torsional profiles, calculated (gas phase, the rest relaxed at each angle, atoms numbered as in the SMILES, hydrogens last, ±0.4 kJ/mol)**

**CC#Cc1ccc([C@@H]2CO2)[nH]1**

C6-C7-C8-C9 angle (degrees): energy (kJ/mol)
-150: 2
-120: 0
-90: 6
-60: 9
-30: 8
0: 9
30: 10
60: 10
90: 13
120: 16
150: 13
180: 8

**C=CC[C@@H]1CC=CCC1**

C2-C3-C4-C5 angle (degrees): energy (kJ/mol)
-150: 3
-120: 13
-90: 9
-60: 2
-30: 9
0: 21
30: 14
60: 3
90: 8
120: 21
150: 13
180: 1

**C=C(C)C/C=N/C**

C1-C2-C4-C5 angle (degrees): energy (kJ/mol)
-150: 7
-120: 0
-90: 2
-60: 8
-30: 4
0: 3
30: 4
60: 8
90: 2
120: 0
150: 7
180: 15